# Deprotonation enthalpies (calculated, gas phase, 298.15 K, ±1.9 kJ/mol)

## OCPCB(O)O

ion formed: atom | deprotonation enthalpy (kJ/mol)
[O-]B(O)CPCO: O | 1420.5

## CSC1CCC(=O)O1

CSC1C[CH-]C(=O)O1: C | 1522.6

## COCC(=O)Br

CO[CH-]C(=O)Br: C | 1448.8

## CC(CN)OO

CC(CN)O[O-]: O | 1529.3

## N#Cc1cscc1CO

N#Cc1cscc1C[O-]: O | 1510.1

## CC(C)(F)C[N+](=O)[O-]

CC(C)(F)[CH-][N+](=O)[O-]: C | 1463.8